Acidities, computed (gas phase, 298.15 K, machine-learned potential, ±3 kJ/mol)

**CC(=O)NC1(O)CCCCC1C(F)F**

ion formed	atom	deprotonation enthalpy (kJ/mol)
CC(=O)[N-]C1(O)CCCCC1C(F)F	N	1442.8
CC(=O)NC1([O-])CCCCC1C(F)F	O	1475.9
[CH2-]C(=O)NC1(O)CCCCC1C(F)F	C	1518.8

**CCOc1cc(F)c(C(C=O)C(N)=O)nn1**

ion formed	atom	deprotonation enthalpy (kJ/mol)
CCOc1cc(F)c([C-](C=O)C(N)=O)nn1	C	1367.9
CCOc1cc(F)c(C(C=O)C([NH-])=O)nn1	N	1455.5

**Nc1ccc(COCOCc2cccs2)cc1**

ion formed	atom	deprotonation enthalpy (kJ/mol)
[NH-]c1ccc(COCOCc2cccs2)cc1	N	1505.0